## Calculated conformers (isolated molecules, atoms numbered as in the SMILES, hydrogens last, ±0.4 kJ/mol)

### CCOc1ccccc1CCC[C@]12CCCC[C@@H]1CCCS2

| conformer | shape | energy above the lowest (kJ/mol) |
| --- | --- | --- |
| 1 | C1-C2-O3-C4 -177°; C2-O3-C4-C5 -4°; C8-C9-C10-C11 104°; C9-C10-C11-C12 174°; C10-C11-C12-C13 -179° | 0.00 |
| 2 | C1-C2-O3-C4 -73°; C2-O3-C4-C5 -16°; C8-C9-C10-C11 105°; C9-C10-C11-C12 168°; C10-C11-C12-C13 -178° | 4.69 |
| 3 | C1-C2-O3-C4 -79°; C2-O3-C4-C5 -2°; C8-C9-C10-C11 -79°; C9-C10-C11-C12 -54°; C10-C11-C12-C13 -147° | 8.13 |
| 4 | C1-C2-O3-C4 149°; C2-O3-C4-C5 -123°; C8-C9-C10-C11 -119°; C9-C10-C11-C12 53°; C10-C11-C12-C13 -179° | 17.61 |
| 5 | C1-C2-O3-C4 -78°; C2-O3-C4-C5 -4°; C8-C9-C10-C11 -2°; C9-C10-C11-C12 -179°; C10-C11-C12-C13 -169° | 20.30 |

### CC(=O)CCCCCO

| conformer | shape | energy above the lowest (kJ/mol) |
| --- | --- | --- |
| 1 | C1-C2-C4-C5 -172°; C2-C4-C5-C6 71°; C4-C5-C6-C7 -157°; C5-C6-C7-C8 86°; C6-C7-C8-O9 -61°; hydrogen bond O9-H···O3 2.00 Å | 0.00 |
| 2 | C1-C2-C4-C5 86°; C2-C4-C5-C6 58°; C4-C5-C6-C7 80°; C5-C6-C7-C8 -71°; C6-C7-C8-O9 -57°; hydrogen bond O9-H···O3 1.94 Å | 6.47 |
| 3 | C1-C2-C4-C5 179°; C2-C4-C5-C6 -180°; C4-C5-C6-C7 -177°; C5-C6-C7-C8 -61°; C6-C7-C8-O9 -58° | 9.07 |
| 4 | C1-C2-C4-C5 -171°; C2-C4-C5-C6 72°; C4-C5-C6-C7 -175°; C5-C6-C7-C8 -61°; C6-C7-C8-O9 -56° | 9.26 |
| 5 | C1-C2-C4-C5 -167°; C2-C4-C5-C6 67°; C4-C5-C6-C7 62°; C5-C6-C7-C8 173°; C6-C7-C8-O9 -66° | 11.27 |

### Cc1c(NO)cc2cnccc2c1C[C@]12CCC[C@H]1CCS2

| conformer | shape | energy above the lowest (kJ/mol) |
| --- | --- | --- |
| 1 | C2-C3-N4-O5 166°; C3-N4-O5-H27 121°; C12-C13-C14-C15 -88°; C13-C14-C15-C16 55° | 0.00 |
| 2 | C2-C3-N4-O5 -164°; C3-N4-O5-H27 -122°; C12-C13-C14-C15 -89°; C13-C14-C15-C16 173° | 0.36 |
| 3 | C2-C3-N4-O5 165°; C3-N4-O5-H27 121°; C12-C13-C14-C15 -89°; C13-C14-C15-C16 174° | 1.94 |
| 4 | C2-C3-N4-O5 165°; C3-N4-O5-H27 121°; C12-C13-C14-C15 86°; C13-C14-C15-C16 -74° | 2.28 |
| 5 | C2-C3-N4-O5 -164°; C3-N4-O5-H27 -122°; C12-C13-C14-C15 -89°; C13-C14-C15-C16 171° | 5.57 |

### Cc1c(NO)cc2cnccc2c1C[C@]12CCC[C@@H]1CCS2

| conformer | shape | energy above the lowest (kJ/mol) |
| --- | --- | --- |
| 1 | C2-C3-N4-O5 -166°; C3-N4-O5-H27 -121°; C12-C13-C14-C15 -92°; C13-C14-C15-C16 -81° | 0.00 |
| 2 | C2-C3-N4-O5 -165°; C3-N4-O5-H27 -121°; C12-C13-C14-C15 -101°; C13-C14-C15-C16 -166° | 1.57 |
| 3 | C2-C3-N4-O5 164°; C3-N4-O5-H27 121°; C12-C13-C14-C15 -101°; C13-C14-C15-C16 -167° | 2.92 |
| 4 | C2-C3-N4-O5 165°; C3-N4-O5-H27 -52°; C12-C13-C14-C15 91°; C13-C14-C15-C16 -79° | 3.77 |
| 5 | C2-C3-N4-O5 -69°; C3-N4-O5-H27 129°; C12-C13-C14-C15 -92°; C13-C14-C15-C16 -71° | 4.29 |

### CC(=O)O/C(=C/c1ccc(C)cc1)C1CC1

| conformer | shape | energy above the lowest (kJ/mol) |
| --- | --- | --- |
| 1 | C1-C2-O4-C5 175°; C2-O4-C5-C6 123°; C5-C6-C7-C8 33°; O4-C5-C14-C15 -56° | 0.00 |
| 2 | C1-C2-O4-C5 179°; C2-O4-C5-C6 90°; C5-C6-C7-C8 -41°; O4-C5-C14-C15 -47° | 2.08 |
| 3 | C1-C2-O4-C5 -176°; C2-O4-C5-C6 -87°; C5-C6-C7-C8 -146°; O4-C5-C14-C15 -141° | 3.73 |

### CC(=O)O/C(=C\c1ccc(C)cc1)C1CC1

| conformer | shape | energy above the lowest (kJ/mol) |
| --- | --- | --- |
| 1 | C1-C2-O4-C5 -178°; C2-O4-C5-C6 87°; C5-C6-C7-C8 -150°; O4-C5-C14-C15 86° | 0.00 |
| 2 | C1-C2-O4-C5 -180°; C2-O4-C5-C6 -112°; C5-C6-C7-C8 -20°; O4-C5-C14-C15 146° | 0.28 |
| 3 | C1-C2-O4-C5 -175°; C2-O4-C5-C6 -103°; C5-C6-C7-C8 45°; O4-C5-C14-C15 -90° | 2.13 |
| 4 | C1-C2-O4-C5 -5°; C2-O4-C5-C6 -76°; C5-C6-C7-C8 155°; O4-C5-C14-C15 -35° | 5.82 |